Computed positions (Å), displacements from the relaxed shape (Å), forces (meV/Å, ±9) and work on the way back, half of force times distance (meV), distorted molecules. Atoms in the order of the SMILES, hydrogens last

## C[S@@](=O)[C@H](c1ccccc1)c1ccncc1

Positions:
C1 -1.197 -0.868 -2.767
S2 0.463 -0.229 -2.296
O3 0.355 1.221 -2.435
C4 0.287 -0.667 -0.525
C5 -0.877 -0.041 0.135
C6 -1.981 -0.843 0.514
C7 -3.086 -0.198 1.071
C8 -3.111 1.104 1.307
C9 -2.011 1.942 0.986
C10 -0.901 1.362 0.365
C11 1.600 -0.428 0.116
C12 2.073 -1.337 1.053
C13 3.338 -1.100 1.726
N14 4.012 -0.024 1.506
C15 3.582 0.895 0.614
C16 2.404 0.725 -0.090
H17 -1.952 -0.294 -2.235
H18 -1.297 -0.641 -3.896
H19 -1.238 -1.894 -2.630
H20 0.107 -1.772 -0.535
H21 -1.975 -1.841 0.304
H22 -3.937 -0.788 1.346
H23 -3.938 1.576 1.743
H24 -2.043 2.975 1.176
H25 -0.066 1.933 0.103
H26 1.596 -2.242 1.256
H27 3.715 -1.820 2.419
H28 4.172 1.765 0.428
H29 2.023 1.504 -0.777

Displacements:
C1 -0.007 -0.025 0.043
S2 0.039 0.004 0.020
O3 0.002 -0.023 -0.003
C4 -0.008 0.015 0.001
C5 0.006 -0.012 -0.004
C6 0.008 -0.038 0.024
C7 0.020 0.026 -0.007
C8 0.020 -0.042 -0.007
C9 0.023 0.016 0.021
C10 0.012 0.017 -0.016
C11 -0.017 -0.012 -0.034
C12 -0.039 0.011 -0.006
C13 0.024 -0.003 0.021
N14 -0.037 -0.024 0.001
C15 0.010 0.011 -0.012
C16 0.027 -0.006 -0.020
H17 0.007 0.005 0.030
H18 -0.030 0.004 -0.021
H19 0.014 0.019 -0.008
H20 -0.032 -0.009 0.016
H21 -0.003 0.031 -0.003
H22 0.015 0.051 -0.005
H23 0.059 -0.026 -0.028
H24 0.005 -0.015 0.030
H25 0.004 -0.026 -0.004
H26 0.030 0.017 -0.013
H27 0.005 -0.008 0.004
H28 -0.006 -0.001 -0.037
H29 -0.036 0.020 0.000

Forces:
C1 643 2516 -2393
S2 -1162 -1283 -416
O3 96 1163 -68
C4 -20 -1279 -385
C5 -989 567 587
C6 881 3725 -130
C7 -14 -3133 -308
C8 1603 3426 -53
C9 60 -2192 -661
C10 -1469 -1289 762
C11 1328 295 1322
C12 2306 1061 301
C13 -3032 -504 -1518
N14 1849 1783 -68
C15 -953 -1228 29
C16 -1044 408 -505
H17 29 -135 121
H18 228 -327 1791
H19 -211 -1952 432
H20 246 688 -148
H21 -37 -2507 -353
H22 -337 -289 66
H23 -1164 375 572
H24 -45 1074 222
H25 1005 788 -379
H26 -976 -1237 236
H27 208 -285 365
H28 436 299 195
H29 536 -528 386

Work:
C1 85
S2 29
O3 13
C4 10
C5 8
C6 69
C7 40
C8 56
C9 24
C10 26
C11 36
C12 40
C13 52
N14 56
C15 12
C16 10
H17 -2
H18 23
H19 22
H20 8
H21 38
H22 10
H23 47
H24 5
H25 7
H26 27
H27 -2
H28 5
H29 15

Sum of the work: 767 meV. Energy above the relaxed shape: 759 meV

## C[Si](C)(C)/C=C\OC[C@@H]1CO1

Positions:
C1 0.717 1.994 0.351
Si2 1.316 0.415 1.173
C3 1.884 0.858 2.915
C4 2.739 -0.299 0.193
C5 -0.057 -0.813 1.314
C6 -0.763 -1.319 0.263
O7 -0.446 -0.953 -1.039
C8 -1.257 -1.533 -2.056
C9 -2.543 -0.695 -2.212
C10 -2.673 0.625 -1.639
O11 -3.332 -0.500 -1.040
H12 0.381 1.790 -0.682
H13 -0.189 2.380 0.838
H14 1.488 2.707 0.352
H15 1.102 1.180 3.495
H16 2.725 1.580 2.879
H17 2.241 -0.087 3.396
H18 3.149 -1.149 0.616
H19 3.558 0.435 0.047
H20 2.395 -0.542 -0.834
H21 -0.397 -1.200 2.248
H22 -1.547 -2.069 0.363
H23 -0.683 -1.506 -2.989
H24 -1.523 -2.539 -1.796
H25 -3.120 -0.980 -3.073
H26 -1.860 1.066 -1.066
H27 -3.410 1.308 -2.116

Displacements:
C1 0.016 0.016 0.013
Si2 0.002 -0.002 0.007
C3 -0.012 0.040 0.019
C4 0.007 -0.018 0.024
C5 0.005 0.015 0.007
C6 -0.031 0.022 -0.009
O7 -0.021 0.034 -0.028
C8 0.008 -0.015 -0.040
C9 -0.013 0.033 -0.011
C10 0.017 0.010 0.013
O11 -0.016 0.018 -0.009
H12 -0.027 0.017 0.010
H13 -0.028 -0.011 -0.025
H14 0.007 -0.034 0.033
H15 0.018 -0.044 -0.006
H16 0.026 0.023 0.003
H17 -0.034 -0.014 -0.004
H18 0.018 0.036 -0.015
H19 0.014 -0.008 -0.038
H20 -0.002 -0.005 0.003
H21 -0.017 -0.007 -0.028
H22 -0.003 -0.015 0.000
H23 0.007 -0.009 -0.048
H24 -0.011 0.020 -0.006
H25 -0.016 0.023 0.009
H26 0.018 0.021 0.016
H27 -0.035 0.004 0.011

Forces:
C1 -1653 -1391 -424
Si2 165 483 196
C3 2373 -1754 -1430
C4 -531 2097 -1706
C5 -903 -515 -1627
C6 1074 430 254
O7 -97 -524 598
C8 -633 1650 360
C9 815 -1110 -67
C10 -1011 1022 -391
O11 389 -179 173
H12 439 72 263
H13 413 44 174
H14 914 1148 -77
H15 -1826 1154 1391
H16 -565 -346 193
H17 -20 720 -320
H18 772 -1806 912
H19 -420 -251 244
H20 67 -6 568
H21 -81 -144 618
H22 78 255 -104
H23 -116 -40 255
H24 -59 -640 36
H25 -230 104 -364
H26 -198 -152 -122
H27 842 -322 394

Work:
C1 27
Si2 0
C3 63
C4 41
C5 12
C6 13
O7 16
C8 22
C9 23
C10 6
O11 6
H12 4
H13 8
H14 18
H15 46
H16 11
H17 4
H18 32
H19 7
H20 -1
H21 7
H22 2
H23 6
H24 6
H25 -1
H26 4
H27 13

Sum of the work: 396 meV. Energy above the relaxed shape: 390 meV